Computed reaction thermochemistry (gas phase, 298.15 K, from a machine-learned potential, ±0.02 eV)

reaction: heat of reaction (eV); ΔG (eV); log10 K
CC(Br)CCCO + C = CC + OCCCCBr: 0.244; 0.214; -3.6
CC(Br)CCCO + ClCl = CC(Br)CCC(O)Cl + Cl: -1.508; -1.455; 24.6
CC(Br)CCCO + C = CCBr + CCCCO: 0.275; 0.170; -2.9
CC(Br)CCCO = C=CCC(C)Br + O: 0.392; -0.089; 1.5
CC(Br)CCCl + C = CCBr + CCCCl: 0.250; 0.145; -2.5
CC(Br)CCCl + ClCl = CC(Br)CC(Cl)Cl + Cl: -1.171; -1.142; 19.3
CC(Br)CCCl + N = CC(N)CCCl + Br: 0.232; 0.247; -4.2
CC(Br)CCCl + ClCl = CC(Br)C(Cl)CCl + Cl: -1.221; -1.186; 20.0
CC(Br)CCF = C=CCCF + Br: 0.876; 0.403; -6.8
CC(Br)CCF + Cl = CC(Cl)CCF + Br: 0.077; 0.076; -1.3
CC(Br)CCF + N = CC(N)CCF + Br: 0.234; 0.257; -4.4
CC(Br)CCF + ClCl = CC(Br)CC(F)Cl + Cl: -1.344; -1.308; 22.1
CC(Br)CCO = C=CC(C)Br + O: 0.426; -0.055; 0.9
CC(Br)CCO = C=CCCO + Br: 0.843; 0.385; -6.5
CC(Br)CCO + ClCl = CC(Br)CC(O)Cl + Cl: -1.480; -1.438; 24.3
CC(Br)CCO + N = CC(N)CCO + Br: 0.145; 0.203; -3.4
CC(Br)CCl + N = CC(N)CCl + Br: 0.161; 0.191; -3.2
CC(Br)CCl + Cl = CC(Cl)CCl + Br: 0.087; 0.086; -1.4
CC(Br)CCl = C=C(C)Br + Cl: 0.644; 0.185; -3.1
CC(Br)CCl + C = CC(C)Br + CCl: 0.163; 0.109; -1.8
CC(Br)CF + Cl = CC(Cl)CF + Br: 0.086; 0.084; -1.4
CC(Br)CF + C = CCBr + CCF: 0.175; 0.082; -1.4
CC(Br)CF + ClCl = CC(Br)C(F)Cl + Cl: -1.276; -1.247; 21.1
CC(Br)CF = C=CCF + Br: 0.870; 0.410; -6.9